# Bonds broken and formed, calculated (isolated molecules, 298.15 K, bond dissociation enthalpies in kJ/mol, ±2 kJ/mol)

N#CC1CCCC1=O + chloromethane (CCl) → acetonitrile (CC#N) + O=C1CCCC1Cl; broken C-C in N#CC1CCCC1=O 456.8, C-Cl in chloromethane (CCl) 349.7; formed C-C in acetonitrile (CC#N) 511.7, C-Cl in O=C1CCCC1Cl 310.3; ΔH 806.5 - 822.0 = -15.5 kJ/mol